C56 fullerenes with a closed shell (from a machine-learned potential, ±4 kcal/mol), computed

cage: C56 no. 350, C56 no. 746, C56 no. 71, C56 no. 239, C56 no. 271, C56 no. 356, C56 no. 441, C56 no. 657, C56 no. 610, C56 no. 144, C56 no. 384, C56 no. 602, C56 no. 326, C56 no. 378, C56 no. 622, C56 no. 323, C56 no. 702, C56 no. 907, C56 no. 263, C56 no. 327
pairs of pentagons that share an edge: 10, 7, 11, 8, 10, 9, 9, 8, 8, 11, 9, 10, 9, 10, 12, 10, 8, 5, 9, 10
roundness (shortest over longest axis): 0.65, 0.77, 0.62, 0.72, 0.64, 0.72, 0.66, 0.74, 0.77, 0.64, 0.73, 0.79, 0.67, 0.69, 1.00, 0.64, 0.74, 0.86, 0.63, 0.65
energy above the lowest C56 cage with a closed shell (kcal/mol): 163.6, 81.5, 151.0, 95.6, 125.7, 104.9, 143.6, 89.0, 87.9, 159.2, 118.6, 134.2, 100.3, 135.3, 158.1, 147.2, 109.5, 27.8, 131.2, 145.7


C60 fullerenes with a closed shell (from a machine-learned potential, ±0.17 eV)

| cage | pairs of pentagons that share an edge | roundness (shortest over longest axis) | energy above the lowest C60 cage with a closed shell (eV) |
| --- | --- | --- | --- |
| C60 no. 1334 | 6 | 0.75 | 6.17 |
| C60 no. 62 | 11 | 0.54 | 12.31 |
| C60 no. 160 | 10 | 0.60 | 9.98 |
| C60 no. 859 | 6 | 0.73 | 5.94 |
| C60 no. 585 | 8 | 0.74 | 7.45 |
| C60 no. 1082 | 8 | 0.75 | 7.56 |
| C60 no. 525 | 8 | 0.71 | 7.73 |
| C60 no. 652 | 9 | 0.62 | 9.92 |


Isomers of C54 with a closed shell (from a machine-learned potential, ±4 kcal/mol)

| cage | pairs of pentagons that share an edge | roundness (shortest over longest axis) | energy above the lowest C54 cage with a closed shell (kcal/mol) |
| --- | --- | --- | --- |
| C54 no. 507 | 6 | 0.79 | 41.1 |
| C54 no. 564 | 7 | 0.84 | 56.6 |
| C54 no. 552 | 7 | 0.80 | 57.8 |
| C54 no. 522 | 7 | 0.80 | 70.1 |
| C54 no. 253 | 8 | 0.76 | 70.3 |
| C54 no. 387 | 8 | 0.76 | 85.3 |
| C54 no. 439 | 8 | 0.76 | 87.9 |
| C54 no. 168 | 9 | 0.70 | 100.7 |
| C54 no. 133 | 9 | 0.64 | 104.6 |
| C54 no. 267 | 10 | 0.76 | 105.0 |
| C54 no. 473 | 9 | 0.75 | 113.7 |
| C54 no. 328 | 9 | 0.72 | 114.0 |
| C54 no. 263 | 10 | 0.76 | 115.4 |
| C54 no. 472 | 9 | 0.71 | 117.7 |
| C54 no. 284 | 9 | 0.70 | 119.9 |
| C54 no. 274 | 9 | 0.66 | 121.4 |
| C54 no. 174 | 9 | 0.64 | 122.2 |
| C54 no. 281 | 10 | 0.70 | 125.8 |
| C54 no. 136 | 10 | 0.65 | 128.3 |
| C54 no. 99 | 10 | 0.65 | 129.9 |
| C54 no. 466 | 9 | 0.69 | 130.4 |
| C54 no. 69 | 10 | 0.66 | 133.6 |
| C54 no. 189 | 10 | 0.65 | 133.7 |
| C54 no. 43 | 11 | 0.61 | 145.0 |
| C54 no. 95 | 11 | 0.65 | 152.5 |
| C54 no. 34 | 11 | 0.61 | 156.6 |
| C54 no. 123 | 11 | 0.59 | 159.2 |
| C54 no. 137 | 12 | 0.61 | 174.2 |
| C54 no. 4 | 13 | 0.56 | 195.5 |


Isomers of C60 with a closed shell (machine-learned potential, ±0.17 eV)

cage          pairs of pentagons that share an edge  roundness (shortest over longest axis)  energy above the lowest C60 cage with a closed shell (eV)
C60 no. 1812  0                                      1.00                                    0.00
C60 no. 1656  5                                      0.88                                    4.99
C60 no. 1342  6                                      0.83                                    5.69
C60 no. 1461  6                                      0.72                                    6.57
C60 no. 1430  7                                      0.76                                    6.78
C60 no. 1294  7                                      0.77                                    6.94
C60 no. 1489  7                                      0.78                                    7.24
C60 no. 964   8                                      0.78                                    7.29
C60 no. 1628  7                                      0.71                                    7.52
C60 no. 971   8                                      0.71                                    7.66
C60 no. 434   8                                      0.68                                    7.78
C60 no. 1246  8                                      0.76                                    7.83
C60 no. 1378  8                                      0.69                                    7.85
C60 no. 664   8                                      0.71                                    7.93
C60 no. 1454  7                                      0.68                                    7.94
C60 no. 1555  7                                      0.69                                    8.00
C60 no. 374   8                                      0.63                                    8.49
C60 no. 1390  8                                      0.65                                    8.65
C60 no. 257   9                                      0.70                                    8.66
C60 no. 534   9                                      0.66                                    8.67
C60 no. 344   9                                      0.63                                    8.71
C60 no. 744   8                                      0.68                                    8.76
C60 no. 1084  10                                     0.68                                    9.12
C60 no. 119   9                                      0.66                                    9.29
C60 no. 1237  8                                      0.64                                    9.41
C60 no. 459   10                                     0.63                                    9.74
C60 no. 496   10                                     0.63                                    9.76
C60 no. 70    10                                     0.58                                    10.01
C60 no. 592   11                                     0.68                                    10.07
C60 no. 32    12                                     0.56                                    11.46